**Deprotonation enthalpies of C#CCn1nnc(F)n1 (computed, isolated molecules, 298.15 K, machine-learned potential, ±2 kJ/mol)**

ion formed	atom	deprotonation enthalpy (kJ/mol)
[C-]#CCn1nnc(F)n1	C	1519